Heats of reaction, calculated (isolated molecules, 298.15 K, ±2 kJ/mol):

reaction	type	ΔH (kJ/mol)	ΔG (kJ/mol)
O=C(NCF)NCCO + C (methane) = CCNC(=O)NCF + CO (methanol)	exchange of groups with methane	30	19
O=C(NCF)NCCO = C=CNC(=O)NCF + O (water)	loss of water	30	-20